**Computed reaction enthalpies from bond strengths (gas phase, 298.15 K, bond dissociation enthalpies in kJ/mol, machine-learned potential, ±2 kJ/mol)**

FC(F)C1=CC1 + chloromethane (CCl) → methane (C) + FC(F)C1=CC1Cl; broken H-C in FC(F)C1=CC1 421.6, C-Cl in chloromethane (CCl) 349.7; formed H-C in methane (C) 438.0, C-Cl in FC(F)C1=CC1Cl 367.5; ΔH 771.3 - 805.5 = -34.2 kJ/mol

SC1CCN(C2CC2)C1 + hydrogen chloride (Cl) → chlorocyclopropane (ClC1CC1) + SC1CCNC1; broken C-N in SC1CCN(C2CC2)C1 372.1, Cl-H in hydrogen chloride (Cl) 431.1; formed C-Cl in chlorocyclopropane (ClC1CC1) 383.8, N-H in SC1CCNC1 384.6; ΔH 803.2 - 768.4 = 34.8 kJ/mol

CC(=O)NC(=O)CC=O + ammonia (N) → CC(=O)NC(=O)CC(N)=O + hydrogen ([H][H]); broken C-H in CC(=O)NC(=O)CC=O 376.1, N-H in ammonia (N) 448.6; formed C-N in CC(=O)NC(=O)CC(N)=O 423.2, H-H in hydrogen ([H][H]) 435.4; ΔH 824.7 - 858.6 = -33.9 kJ/mol

CSc1ncc(C)cn1 + hydrogen peroxide (OO) → CSc1ncc(CO)cn1 + water (O); broken C-H in CSc1ncc(C)cn1 374.7, O-O in hydrogen peroxide (OO) 209.5; formed C-O in CSc1ncc(CO)cn1 337.4, H-O in water (O) 496.4; ΔH 584.2 - 833.8 = -249.6 kJ/mol

CC(=O)CN=CC(N)=O + hydrogen peroxide (OO) → CC(=O)CN=CO + NC(=O)O; broken C-C in CC(=O)CN=CC(N)=O 369.5, O-O in hydrogen peroxide (OO) 209.5; formed C-O in CC(=O)CN=CO 449.3, C-O in NC(=O)O 457.1; ΔH 579.0 - 906.4 = -327.4 kJ/mol